# Conformers, calculated (gas phase, atoms numbered as in the SMILES, hydrogens last, ±0.004 eV)

## CSCC[C@H]1C[C@H](C(=O)N[C@@H]2CC[C@H]3SCC[C@H]3C2)CO1

conformer	shape	ΔE (eV)
1	C1-S2-C3-C4 94°; S2-C3-C4-C5 -62°; C3-C4-C5-C6 -175°; C6-C7-C8-O9 -37°; C7-C8-N10-C11 179°; N10 on C11 equatorial; S15 on C14 equatorial; C17 on C18 axial	0.000
2	C1-S2-C3-C4 72°; S2-C3-C4-C5 -179°; C3-C4-C5-C6 -178°; C6-C7-C8-O9 -34°; C7-C8-N10-C11 174°; N10 on C11 equatorial; S15 on C14 equatorial; C17 on C18 axial	0.005
3	C1-S2-C3-C4 177°; S2-C3-C4-C5 -69°; C3-C4-C5-C6 -179°; C6-C7-C8-O9 -47°; C7-C8-N10-C11 180°; N10 on C11 equatorial; S15 on C14 equatorial; C17 on C18 axial	0.016
4	C1-S2-C3-C4 179°; S2-C3-C4-C5 -68°; C3-C4-C5-C6 -178°; C6-C7-C8-O9 -46°; C7-C8-N10-C11 180°; N10 on C11 axial; S15 on C14 axial; C17 on C18 equatorial	0.027
5	C1-S2-C3-C4 92°; S2-C3-C4-C5 -62°; C3-C4-C5-C6 -175°; C6-C7-C8-O9 -58°; C7-C8-N10-C11 -177°; N10 on C11 equatorial; S15 on C14 equatorial; C17 on C18 axial	0.076

## CSCC[C@H]1C[C@@H](C(=O)N[C@H]2CC[C@H]3SCC[C@@H]3C2)CO1

conformer	shape	ΔE (eV)
1	C1-S2-C3-C4 -93°; S2-C3-C4-C5 66°; C3-C4-C5-C6 65°; C6-C7-C8-O9 44°; C7-C8-N10-C11 -179°; N10 on C11 axial; S15 on C14 equatorial; C17 on C18 equatorial	0.000
2	C1-S2-C3-C4 -94°; S2-C3-C4-C5 65°; C3-C4-C5-C6 64°; C6-C7-C8-O9 130°; C7-C8-N10-C11 -175°; N10 on C11 axial; S15 on C14 equatorial; C17 on C18 equatorial	0.046
3	C1-S2-C3-C4 98°; S2-C3-C4-C5 -62°; C3-C4-C5-C6 -176°; C6-C7-C8-O9 -98°; C7-C8-N10-C11 -172°; hydrogen bond N10-H···O21 2.10 Å	0.069
4	C1-S2-C3-C4 -72°; S2-C3-C4-C5 -64°; C3-C4-C5-C6 -178°; C6-C7-C8-O9 -113°; C7-C8-N10-C11 178°; hydrogen bond N10-H···O21 2.11 Å	0.076
5	C1-S2-C3-C4 -180°; S2-C3-C4-C5 175°; C3-C4-C5-C6 -65°; C6-C7-C8-O9 -105°; C7-C8-N10-C11 -180°; hydrogen bond N10-H···O21 2.18 Å	0.102

## CSCC[C@H]1C[C@H](CCO)[C@H]1CO[C@@H]1OC[C@@H](F)C[C@H]1F

conformer	shape	ΔE (eV)
1	C1-S2-C3-C4 71°; S2-C3-C4-C5 67°; C3-C4-C5-C6 76°; C6-C7-C8-C9 175°; C7-C8-C9-O10 76°; hydrogen bond O10-H···O13 1.81 Å	0.000
2	C1-S2-C3-C4 -179°; S2-C3-C4-C5 155°; C3-C4-C5-C6 179°; C6-C7-C8-C9 67°; C7-C8-C9-O10 65°; O13 on C14 axial; F18 on C17 axial; F21 on C20 axial	0.050
3	C1-S2-C3-C4 74°; S2-C3-C4-C5 -173°; C3-C4-C5-C6 77°; C6-C7-C8-C9 69°; C7-C8-C9-O10 -176°; O13 on C14 equatorial; F18 on C17 equatorial; F21 on C20 equatorial	0.109
4	C1-S2-C3-C4 69°; S2-C3-C4-C5 177°; C3-C4-C5-C6 -178°; C6-C7-C8-C9 -175°; C7-C8-C9-O10 75°	0.150
5	C1-S2-C3-C4 -69°; S2-C3-C4-C5 -176°; C3-C4-C5-C6 77°; C6-C7-C8-C9 -180°; C7-C8-C9-O10 178°	0.171

## CSCC[C@H]1C[C@H](CCO)[C@@H]1CO[C@@H]1OC[C@@H](F)C[C@@H]1F

conformer	shape	ΔE (eV)
1	C1-S2-C3-C4 69°; S2-C3-C4-C5 60°; C3-C4-C5-C6 170°; C6-C7-C8-C9 171°; C7-C8-C9-O10 64°; O13 on C14 axial; F18 on C17 axial; F21 on C20 equatorial	0.000
2	C1-S2-C3-C4 -70°; S2-C3-C4-C5 -179°; C3-C4-C5-C6 69°; C6-C7-C8-C9 165°; C7-C8-C9-O10 58°; O13 on C14 equatorial; F18 on C17 equatorial; F21 on C20 axial; hydrogen bond O10-H···O15 1.97 Å	0.042
3	C1-S2-C3-C4 72°; S2-C3-C4-C5 -180°; C3-C4-C5-C6 -166°; C6-C7-C8-C9 78°; C7-C8-C9-O10 -176°; O13 on C14 equatorial; F18 on C17 equatorial; F21 on C20 axial	0.181
4	C1-S2-C3-C4 179°; S2-C3-C4-C5 -179°; C3-C4-C5-C6 68°; C6-C7-C8-C9 178°; C7-C8-C9-O10 -64°; O13 on C14 equatorial; F18 on C17 equatorial; F21 on C20 axial	0.194
5	C1-S2-C3-C4 -72°; S2-C3-C4-C5 179°; C3-C4-C5-C6 -175°; C6-C7-C8-C9 179°; C7-C8-C9-O10 175°	0.224

## CSCC[C@H]1C[C@@H](CCO)[C@H]1CO[C@H]1OC[C@@H](F)C[C@H]1F

conformer	shape	ΔE (eV)
1	C1-S2-C3-C4 68°; S2-C3-C4-C5 61°; C3-C4-C5-C6 62°; C6-C7-C8-C9 -65°; C7-C8-C9-O10 -65°; O13 on C14 axial; F18 on C17 equatorial; F21 on C20 equatorial	0.000
2	C1-S2-C3-C4 69°; S2-C3-C4-C5 178°; C3-C4-C5-C6 176°; C6-C7-C8-C9 180°; C7-C8-C9-O10 62°	0.178
3	C1-S2-C3-C4 179°; S2-C3-C4-C5 -179°; C3-C4-C5-C6 66°; C6-C7-C8-C9 -66°; C7-C8-C9-O10 178°; O13 on C14 equatorial; F18 on C17 axial; F21 on C20 axial	0.225
4	C1-S2-C3-C4 -68°; S2-C3-C4-C5 -64°; C3-C4-C5-C6 -178°; C6-C7-C8-C9 -175°; C7-C8-C9-O10 67°; O13 on C14 equatorial; F18 on C17 axial; F21 on C20 axial	0.241

## CSCC[C@H]1CC[C@H]2C[C@H](OC(F)(F)F)C[C@H](C(C)(C)C)C[C@H]2C1

conformer	shape	ΔE (eV)
1	C1-S2-C3-C4 -60°; S2-C3-C4-C5 -53°; C3-C4-C5-C6 -180°; C9-C10-O11-C12 106°; C10-O11-C12-F13 -177°; C4 on C5 equatorial; C9 on C8 axial; C22 on C23 equatorial	0.000
2	C1-S2-C3-C4 -173°; S2-C3-C4-C5 -57°; C3-C4-C5-C6 179°; C9-C10-O11-C12 166°; C10-O11-C12-F13 75°; C4 on C5 equatorial; C9 on C8 axial; C22 on C23 equatorial	0.042
3	C1-S2-C3-C4 -116°; S2-C3-C4-C5 78°; C3-C4-C5-C6 -72°; C9-C10-O11-C12 105°; C10-O11-C12-F13 62°; C4 on C5 equatorial; C9 on C8 axial; C22 on C23 equatorial	0.191
4	C1-S2-C3-C4 -176°; S2-C3-C4-C5 -56°; C3-C4-C5-C6 -175°; C9-C10-O11-C12 142°; C10-O11-C12-F13 56°; C4 on C5 axial; C9 on C8 equatorial; C22 on C23 axial	0.199
5	C1-S2-C3-C4 -175°; S2-C3-C4-C5 -173°; C3-C4-C5-C6 -57°; C9-C10-O11-C12 -53°; C10-O11-C12-F13 -175°; C4 on C5 equatorial; C9 on C8 axial; C22 on C23 equatorial	0.231